Enthalpies of isomers, calculated (gas phase, 298.15 K)

C13H23NSi (±0.7 kcal/mol):

isomer	relative enthalpy (kcal/mol)
C[Si](C)(C)[C@H](CN)CCc1ccccc1	2.9
CC(C)c1ccc(NC[Si](C)(C)C)cc1	2.0
C[C@]1([Si](C)(C)C)CCCCc2cc[nH]c21	1.0
CC(C)(C)c1ccncc1C[Si](C)(C)C	1.0
Cc1ccc(C[C@H](CN)[Si](C)(C)C)cc1	0.0

C16H16N2O2S2 (±0.3 kcal/mol):

isomer	relative enthalpy (kcal/mol)
O=C(Nc1ccnc2ccccc12)[C@]12CCCS[C@@H]1OSC2	1.9
O=C(Nc1ccnc2ccccc12)[C@]12CCCS[C@H]1OSC2	0.0

C9H12N2O (±0.2 kcal/mol):

isomer	relative enthalpy (kcal/mol)
CC(=O)N[C@H]1CCC=C[C@@H]1C#N	1.4
CC(=O)N[C@H]1CCC=C[C@H]1C#N	0.0

C12H15FN2O (±0.3 kcal/mol):

isomer	relative enthalpy (kcal/mol)
CC(=O)NCN(C)/C=C\c1ccc(F)cc1	4.0
CC(=O)NCN(C)/C=C/c1ccc(F)cc1	0.0

C10H18BrN (±0.2 kcal/mol):

isomer	relative enthalpy (kcal/mol)
Br[C@H]1NCC[C@@H]2CCCCC[C@@H]21	3.5
Br[C@H]1NCC[C@H]2CCCCC[C@@H]21	0.9
Br[C@H]1NCC[C@@H]2CCCCC[C@H]21	0.1
Br[C@H]1NCC[C@H]2CCCCC[C@H]21	0.0

C9H14O2 (±0.2 kcal/mol):

isomer	relative enthalpy (kcal/mol)
CC(=O)[C@H]1C[C@@H]1/C=C/CCO	2.1
CC(=O)[C@H]1C[C@H]1/C=C\CCO	1.7
CC(=O)[C@H]1C[C@@H]1/C=C\CCO	1.5
CC(=O)[C@H]1C[C@H]1/C=C/CCO	0.0

C8H16O2 (±0.2 kcal/mol):

isomer	relative enthalpy (kcal/mol)
CCO[C@H]1CC[C@H](CO)C1	2.5
CCO[C@H]1CC[C@@H](CO)C1	0.0

C9H19NSi (±0.2 kcal/mol):

isomer	relative enthalpy (kcal/mol)
C=C(/C=C\N(C)C)[Si](C)(C)C	5.1
C=C(/C=C/N(C)C)[Si](C)(C)C	0.0